Bond dissociation enthalpy by substituent (calculated, isolated molecules, 298.15 K, machine-learned potential, ±0.5 kcal/mol)

| substituent | molecule | product | bond dissociation enthalpy (kcal/mol) |
| --- | --- | --- | --- |
| isopropyl | CC(C)CC(=O)C(=O)CS | CC(C)CC(=O)[C]=O + [CH2]S | 76.7 |
| dimethylphosphino | CP(C)CC(=O)C(=O)CS | CP(C)CC(=O)[C]=O + [CH2]S | 77.0 |
| H | CC(=O)C(=O)CS | CC(=O)[C]=O + [CH2]S | 77.0 |
| 4-fluorophenyl | O=C(CS)C(=O)Cc1ccc(F)cc1 | O=[C]C(=O)Cc1ccc(F)cc1 + [CH2]S | 77.2 |
| 2-oxopropyl | CC(=O)CCC(=O)C(=O)CS | CC(=O)CCC(=O)[C]=O + [CH2]S | 77.5 |

| substituent | molecule | product | bond dissociation enthalpy (kcal/mol) |
| --- | --- | --- | --- |
| 4-fluorophenyl | O=C(Cc1ccc(F)cc1)NCB(O)O | O=C(Cc1ccc(F)cc1)N[CH]B(O)O + [H] | 85.6 |
| acetoxy | CC(=O)OCC(=O)NCB(O)O | CC(=O)OCC(=O)N[CH]B(O)O + [H] | 86.0 |
| methylthio | CSCC(=O)NCB(O)O | CSCC(=O)N[CH]B(O)O + [H] | 86.4 |
| H | CC(=O)NCB(O)O | CC(=O)N[CH]B(O)O + [H] | 86.6 |
| 4-cyanophenyl | N#Cc1ccc(CC(=O)NCB(O)O)cc1 | N#Cc1ccc(CC(=O)N[CH]B(O)O)cc1 + [H] | 87.3 |

| substituent | molecule | product | bond dissociation enthalpy (kcal/mol) |
| --- | --- | --- | --- |
| acetyl | CC(=O)CN(C)C(=O)CP(C)C | [CH2]C(C)=O + C[N]C(=O)CP(C)C | 84.2 |
| H | CN(C)C(=O)CP(C)C | [CH3] + C[N]C(=O)CP(C)C | 87.9 |
| trifluoromethyl | CN(CC(F)(F)F)C(=O)CP(C)C | C[N]C(=O)CP(C)C + [CH2]C(F)(F)F | 90.1 |
| allyl | C=CCCN(C)C(=O)CP(C)C | [CH2]CC=C + C[N]C(=O)CP(C)C | 90.3 |
| nitro | CN(C[N+](=O)[O-])C(=O)CP(C)C | C[N]C(=O)CP(C)C + [CH2][N+](=O)[O-] | 91.2 |